Isomers (calculated, gas phase, 298.15 K)

C6H7F3 (±0.8 kJ/mol)

isomer: ΔH relative to the lowest isomer listed (kJ/mol)
C=C(C)/C=C\C(F)(F)F: 24.8
C=C(C)/C=C/C(F)(F)F: 0.0

C10H12N2O3S (±3 kJ/mol)

C=Cc1onc(C#N)c1[C@H](C)CS(C)(=O)=O: 212.6
CSCC(=O)NCc1ccc([N+](=O)[O-])cc1: 191.6
C#C[C@H](O)Cc1n[nH]c(SCC)c1C(=O)O: 142.4
CS(=O)(=O)[C@](N)(C#N)COc1ccccc1: 89.9
C=CCNS(=O)(=O)c1cccc(C(N)=O)c1: 15.0
CS(=O)(=O)[C@H]1C(=O)N[C@@H]1c1ccc(N)cc1: 13.2
C=Cc1cccc(S(=O)(=O)NCC(N)=O)c1: 0.2
CS(=O)(=O)[C@](N)(O)Cc1ccc(C#N)cc1: 0.0